Calculated bond strengths (isolated molecules, 298.15 K, ±2 kJ/mol)

**COCOc1cccc(O)c1**

bond  radicals formed                             bond dissociation enthalpy (kJ/mol)
C-O   [CH2]OC + [O]c1cccc(O)c1                    287
C-O   methyl radical ([CH3]) + [O]COc1cccc(O)c1   352
O-H   COCOc1cccc([O])c1 + hydrogen atom ([H])     363
C-O   methoxy radical (C[O]) + [CH2]Oc1cccc(O)c1  374
C-H   CO[CH]Oc1cccc(O)c1 + hydrogen atom ([H])    408
C-H   [CH2]OCOc1cccc(O)c1 + hydrogen atom ([H])   408
C-O   COC[O] + Oc1c[c]ccc1                        421
C-O   COCOc1c[c]ccc1 + hydroxyl radical ([OH])    466
C-H   COCOc1c[c]cc(O)c1 + hydrogen atom ([H])     471
C-H   COCOc1cc[c]c(O)c1 + hydrogen atom ([H])     478
C-H   COCOc1[c]ccc(O)c1 + hydrogen atom ([H])     478
C-H   COCOc1[c]c(O)ccc1 + hydrogen atom ([H])     483

**COCOc1cccc(OC(C)=O)c1**

bond  radicals formed                                   bond dissociation enthalpy (kJ/mol)
C-O   [CH2]OC + CC(=O)Oc1cccc([O])c1                    292
C-O   COCOc1cccc([O])c1 + acetyl radical (C[C]=O)       316
C-O   methyl radical ([CH3]) + CC(=O)Oc1cccc(OC[O])c1   351
C-O   methoxy radical (C[O]) + [CH2]Oc1cccc(OC(C)=O)c1  374
C-C   COCOc1cccc(O[C]=O)c1 + methyl radical ([CH3])     389
C-H   CO[CH]Oc1cccc(OC(C)=O)c1 + hydrogen atom ([H])    409
C-H   [CH2]OCOc1cccc(OC(C)=O)c1 + hydrogen atom ([H])   410
C-H   [CH2]C(=O)Oc1cccc(OCOC)c1 + hydrogen atom ([H])   412
C-O   COCOc1c[c]ccc1 + CC([O])=O                        418
C-O   COC[O] + CC(=O)Oc1c[c]ccc1                        422
C-H   COCOc1c[c]cc(OC(C)=O)c1 + hydrogen atom ([H])     473
C-H   COCOc1[c]c(OC(C)=O)ccc1 + hydrogen atom ([H])     476
C-H   COCOc1[c]ccc(OC(C)=O)c1 + hydrogen atom ([H])     478
C-H   COCOc1cc[c]c(OC(C)=O)c1 + hydrogen atom ([H])     481

**COCOc1cccc(S(C)(=O)=O)c1**

bond  radicals formed                                      bond dissociation enthalpy (kJ/mol)
C-S   COCOc1cccc([S](=O)=O)c1 + methyl radical ([CH3])     300
C-O   [CH2]OC + CS(=O)(=O)c1cccc([O])c1                    302
C-S   COCOc1c[c]ccc1 + C[S](=O)=O                          348
C-O   methyl radical ([CH3]) + CS(=O)(=O)c1cccc(OC[O])c1   352
C-O   methoxy radical (C[O]) + [CH2]Oc1cccc(S(C)(=O)=O)c1  376
C-H   [CH2]OCOc1cccc(S(C)(=O)=O)c1 + hydrogen atom ([H])   410
C-H   CO[CH]Oc1cccc(S(C)(=O)=O)c1 + hydrogen atom ([H])    411
C-O   COC[O] + CS(=O)(=O)c1c[c]ccc1                        424
C-H   [CH2]S(=O)(=O)c1cccc(OCOC)c1 + hydrogen atom ([H])   436
C-H   COCOc1c[c]cc(S(C)(=O)=O)c1 + hydrogen atom ([H])     473
C-H   COCOc1[c]ccc(S(C)(=O)=O)c1 + hydrogen atom ([H])     476
C-H   COCOc1[c]c(S(C)(=O)=O)ccc1 + hydrogen atom ([H])     479
C-H   COCOc1cc[c]c(S(C)(=O)=O)c1 + hydrogen atom ([H])     483

**COCOc1cccc([N+](=O)[O-])c1**

bond  radicals formed                                        bond dissociation enthalpy (kJ/mol)
C-O   [CH2]OC + [O]c1cccc([N+](=O)[O-])c1                    303
C-N   COCOc1c[c]ccc1 + O=[N+][O-]                            307
C-O   methyl radical ([CH3]) + [O]COc1cccc([N+](=O)[O-])c1   354
C-O   methoxy radical (C[O]) + [CH2]Oc1cccc([N+](=O)[O-])c1  376
C-H   [CH2]OCOc1cccc([N+](=O)[O-])c1 + hydrogen atom ([H])   411
C-H   CO[CH]Oc1cccc([N+](=O)[O-])c1 + hydrogen atom ([H])    411
C-O   COC[O] + O=[N+]([O-])c1c[c]ccc1                        424
C-H   COCOc1c[c]cc([N+](=O)[O-])c1 + hydrogen atom ([H])     474
C-H   COCOc1[c]ccc([N+](=O)[O-])c1 + hydrogen atom ([H])     477
C-H   COCOc1[c]c([N+](=O)[O-])ccc1 + hydrogen atom ([H])     486
C-H   COCOc1cc[c]c([N+](=O)[O-])c1 + hydrogen atom ([H])     487